Enthalpies of homolysis (calculated, isolated molecules, 298.15 K, machine-learned potential, ±2 kJ/mol)

**COC(=O)CNC(=O)OCN**

bond: radicals formed, enthalpy of homolysis (kJ/mol)
C-O: [CH3] + NCOC(=O)NCC([O])=O, 379.7
C-O: C[O] + NCOC(=O)NC[C]=O, 427.5
C-C: CO[C]=O + [CH2]NC(=O)OCN, 364.9
C-N: [CH2]C(=O)OC + [NH]C(=O)OCN, 387.3
C-N: COC(=O)C[NH] + NCO[C]=O, 427.3
C-O: COC(=O)CN[C]=O + NC[O], 421.3
C-O: COC(=O)CNC([O])=O + [CH2]N, 374.4
C-N: [CH2]OC(=O)NCC(=O)OC + [NH2], 386.0
C-H: [CH2]OC(=O)CNC(=O)OCN + [H], 418.2
C-H: COC(=O)[CH]NC(=O)OCN + [H], 351.0
N-H: COC(=O)C[N]C(=O)OCN + [H], 462.8
C-H: COC(=O)CNC(=O)O[CH]N + [H], 417.6
N-H: COC(=O)CNC(=O)OC[NH] + [H], 438.5

**COC(=O)CNC(=O)OCNC(C)=O**

C-O: [CH3] + CC(=O)NCOC(=O)NCC([O])=O, 367.8
C-O: C[O] + CC(=O)NCOC(=O)NC[C]=O, 420.4
C-C: CO[C]=O + [CH2]NC(=O)OCNC(C)=O, 358.7
C-N: [CH2]C(=O)OC + CC(=O)NCOC([NH])=O, 383.7
C-N: COC(=O)C[NH] + CC(=O)NCO[C]=O, 424.5
C-O: COC(=O)CN[C]=O + CC(=O)NC[O], 417.1
C-O: COC(=O)CNC([O])=O + [CH2]NC(C)=O, 360.6
C-N: [CH2]OC(=O)NCC(=O)OC + CC([NH])=O, 410.1
C-N: COC(=O)CNC(=O)OC[NH] + C[C]=O, 405.8
C-C: COC(=O)CNC(=O)OCN[C]=O + [CH3], 372.5
C-H: [CH2]OC(=O)CNC(=O)OCNC(C)=O + [H], 421.7
C-H: COC(=O)[CH]NC(=O)OCNC(C)=O + [H], 347.1
N-H: COC(=O)C[N]C(=O)OCNC(C)=O + [H], 453.4
C-H: COC(=O)CNC(=O)O[CH]NC(C)=O + [H], 412.8
N-H: COC(=O)CNC(=O)OC[N]C(C)=O + [H], 462.6
C-H: [CH2]C(=O)NCOC(=O)NCC(=O)OC + [H], 411.3

**COC(=O)CNC(=O)OCO**

C-O: [CH3] + [O]C(=O)CNC(=O)OCO, 376.2
C-O: C[O] + O=[C]CNC(=O)OCO, 425.0
C-C: CO[C]=O + [CH2]NC(=O)OCO, 365.8
C-N: [CH2]C(=O)OC + [NH]C(=O)OCO, 390.9
C-N: COC(=O)C[NH] + O=[C]OCO, 433.0
C-O: COC(=O)CN[C]=O + [O]CO, 416.3
C-O: COC(=O)CNC([O])=O + [CH2]O, 394.5
C-O: [CH2]OC(=O)NCC(=O)OC + [OH], 424.0
C-H: [CH2]OC(=O)CNC(=O)OCO + [H], 418.7
C-H: COC(=O)[CH]NC(=O)OCO + [H], 354.0
N-H: COC(=O)C[N]C(=O)OCO + [H], 461.1
C-H: COC(=O)CNC(=O)O[CH]O + [H], 410.0
O-H: COC(=O)CNC(=O)OC[O] + [H], 450.1